Geometry, calculated (gas phase, Å, at the energy minimum):

CC[C@]12C[C@H](C(C)(C)C)CC[C@@]1(N)C[C@H](C(N)=O)O2, C15H28N2O2:

47
C15H28N2O2
C -0.83 -1.06 0.73
H -1.02 2.58 -2.03
H 0.68 -3.23 1.32
H 0.27 1.00 -2.72
H -2.61 -0.06 0.03
H -2.11 2.11 1.21
C -0.05 -0.71 -0.54
H -2.21 2.69 -0.94
H 1.49 2.19 1.94
H 0.80 -1.38 -0.66
H -1.92 -2.68 -1.32
H 0.31 -3.43 -0.40
C -1.94 -2.82 2.13
H -2.18 -3.88 2.22
N -1.47 2.08 -1.28
C 2.91 2.87 0.54
H -2.86 -2.26 2.28
H 2.65 0.33 -3.33
H -0.70 -0.85 -1.41
C -1.31 -2.53 0.77
C 1.57 2.21 0.85
C -2.33 -2.84 -0.32
H -3.23 -2.23 -0.22
O 3.07 4.06 0.75
H -0.14 -0.94 1.57
C 1.08 0.99 -1.99
O 1.52 0.85 0.39
C 0.48 0.71 -0.61
H 1.68 -0.99 -2.69
C -1.94 -0.03 0.89
C -0.54 1.80 -0.20
C 2.13 -0.03 -2.44
H -0.69 1.37 1.90
H -2.63 -3.89 -0.26
H -0.42 -4.50 0.79
H -2.55 -0.24 1.78
H 1.53 1.98 -1.99
C -0.11 -3.47 0.61
C -1.34 1.36 1.03
H 2.87 -0.20 -1.67
N 3.86 2.05 0.06
H 0.72 3.52 -0.65
H -1.25 -2.57 2.94
C 0.40 2.95 0.21
H -0.08 3.63 0.91
H 4.78 2.41 -0.12
H 3.64 1.07 -0.07

Rotational constants (GHz): 0.648, 0.239, 0.225

CC[C@]12C[C@H](C(C)(C)C)CC[C@@]1(N)C[C@@H](C(N)=O)O2, C15H28N2O2:

47
C15H28N2O2
H -0.52 -1.79 -0.64
H -1.67 0.69 3.24
C -0.27 -0.17 1.80
O -0.01 3.83 2.32
H 1.78 -0.03 2.37
H -0.08 1.46 3.26
C 1.53 -0.79 -2.29
H 2.80 -0.36 0.16
C -0.84 1.01 2.62
H 0.53 4.24 -0.12
H -1.22 -1.68 2.82
C -2.50 -0.91 0.68
C -1.31 1.98 1.54
H 0.65 -2.79 -2.22
C 0.94 -0.26 -0.96
H 2.07 -2.65 -3.25
N -0.04 3.44 0.08
H 0.51 0.75 -3.44
H 3.64 -0.58 -1.76
C 0.66 -0.34 -3.47
C 2.93 -0.21 -2.49
H 1.28 1.22 1.26
H -0.32 -0.81 -3.46
H -4.46 -0.94 1.56
C -0.50 -0.70 -0.72
H -3.20 -0.62 2.74
H 2.26 -2.69 -1.50
C 1.63 -2.32 -2.31
H 2.91 0.88 -2.42
H -0.37 2.83 -0.65
H 3.31 -0.47 -3.48
H 1.15 -0.59 -4.41
H 0.34 -1.50 3.21
H 0.94 0.84 -1.05
C -0.37 3.17 1.36
N -0.31 -1.48 2.44
H -2.28 2.42 1.80
O -1.44 1.25 0.33
H -1.15 -0.43 -1.55
H -2.97 -0.84 -0.31
C 1.75 -0.61 0.28
C -3.51 -0.42 1.71
C -1.17 -0.15 0.54
H 1.69 -1.69 0.47
H -3.70 0.64 1.61
C 1.19 0.15 1.47
H -2.28 -1.96 0.84

Rotational constants (GHz): 0.524, 0.295, 0.248

CC[C@]12C[C@H](C)[C@](O)(C(=O)O)[C@H](P(C)C)[C@H]1CSC[C@H]2OC, C16H29O4PS:

51
C16H29O4PS
C 0.52 1.95 -0.06
H -3.39 0.82 2.24
H 0.80 -2.76 1.16
H 2.02 -1.51 1.28
H 0.20 -0.40 1.78
O 2.23 3.37 0.91
H 1.79 3.02 -2.30
H 2.96 -3.61 0.36
H 3.03 2.09 -1.43
H 0.31 1.38 3.54
H -1.18 1.92 4.33
O -1.21 -0.90 -1.81
O 0.06 3.23 -0.49
H 3.11 -2.31 -0.82
C -1.72 -1.02 1.04
C 1.03 1.24 -1.32
C -0.78 1.35 3.49
H -2.16 -2.20 -3.14
C 2.40 -2.93 -0.28
H -2.10 -0.79 2.03
C 0.55 -1.09 -0.21
H -3.60 2.53 2.65
H 1.88 -3.55 -1.01
C -1.05 -3.06 -0.68
H 0.35 -2.21 -2.03
O 2.06 1.30 1.69
H -2.43 -0.63 0.31
C -3.13 1.84 1.95
H -1.84 -3.35 -1.38
H 2.39 1.50 -2.96
C -0.31 -1.84 -1.23
C -0.35 -0.35 0.84
C 1.52 -0.16 -0.96
C 1.44 -2.10 0.57
H 0.16 1.16 -1.96
H -2.28 -0.46 -3.47
H 1.71 3.88 0.27
H -0.76 -1.32 -3.79
P -1.33 2.18 1.95
H -0.51 3.56 0.23
H -0.36 -3.89 -0.60
C -1.62 -1.25 -3.12
H 1.84 -0.65 -1.88
C 2.12 2.01 -2.04
C 1.67 2.15 0.94
H -3.53 2.04 0.96
H -1.41 1.18 -0.23
C -0.64 1.14 0.55
H -1.11 0.32 3.56
S -1.77 -2.81 0.96
H 2.43 -0.04 -0.35

Rotational constants (GHz): 0.320, 0.228, 0.187

CC[C@]12C[C@H](C)[C@](O)(C(=O)O)[C@H](P(C)C)[C@@H]1CSC[C@@H]2OC, C16H29O4PS:

51
C16H29O4PS
H -2.74 -1.05 3.18
H 2.79 -2.81 0.76
C 0.08 1.81 0.88
H 2.08 1.51 0.18
H -4.09 -2.87 0.15
C -0.82 0.40 2.70
H -2.09 -0.86 -2.28
H -3.08 -2.54 -1.24
C 1.51 -0.74 -3.02
H -2.26 2.56 0.88
O 3.08 0.35 -1.56
H -0.92 -2.05 -1.73
C 1.24 0.89 0.50
H 1.33 1.22 -2.18
H -3.95 -2.05 2.39
O -0.10 -0.55 2.83
C 0.92 -0.15 -0.59
H 3.31 2.29 -2.25
C 2.71 -1.84 0.26
H -0.26 3.48 2.25
O -2.25 1.90 1.57
H 3.70 1.03 -3.43
H 1.34 3.43 1.52
H 0.94 2.31 2.81
H 4.78 1.31 -2.06
C -0.59 -0.04 -0.96
H 1.83 -1.74 -2.73
C -1.16 1.01 1.33
H -0.70 0.95 -1.42
H -0.24 2.38 -0.00
C 0.54 2.82 1.93
C 1.70 0.24 -1.87
C -1.58 -0.04 0.24
C 3.75 1.29 -2.37
O -1.36 1.03 3.75
H 2.12 -0.43 -3.87
P -2.11 -1.74 0.89
H 0.93 -2.31 -0.81
H -1.93 1.73 3.39
C 1.25 -1.57 -0.09
H 3.11 -1.09 0.95
S -0.19 -0.74 -3.62
H -4.08 -1.24 -0.54
H 1.57 0.38 1.41
C -3.26 -1.22 2.24
H -3.84 -0.33 1.97
C -3.46 -2.12 -0.32
H 0.65 -1.74 0.80
H -2.51 0.38 -0.15
H 3.35 -1.85 -0.61
C -1.03 -1.01 -2.04

Rotational constants (GHz): 0.349, 0.210, 0.166

CC[C@]12C[C@H](CN)O[C@H]1CCC[C@H]2C(=O)O, C12H21NO3:

37
C12H21NO3
H 1.57 -2.27 -0.32
H 0.20 -1.92 -4.24
C 0.72 0.77 0.73
H 1.52 -0.91 1.80
C 1.98 -1.40 -0.84
H 3.63 -1.12 0.53
C -0.08 0.07 -0.39
H -2.87 0.77 1.43
H 1.06 1.76 0.43
H -1.76 0.52 -1.64
H 2.46 0.56 1.96
H -0.62 -0.89 2.61
C -0.39 2.14 -1.95
C -2.44 0.15 2.22
C 2.79 -0.55 0.12
H 2.61 -1.78 -1.65
C 0.10 -1.38 -2.46
O -0.89 -2.03 -2.27
H -3.05 -0.75 2.29
H -0.44 -1.88 0.53
O 0.71 -1.34 -3.66
C -1.03 1.08 -1.06
H -1.90 -1.08 -0.00
H -1.91 1.67 3.45
H 3.23 0.30 -0.42
H 0.03 1.72 -2.86
C -0.92 -0.91 0.45
H -1.59 1.58 -0.26
N -2.55 0.89 3.47
H 1.34 0.25 -1.99
H 0.42 2.67 -1.43
H -2.25 0.31 4.25
O -0.24 0.96 1.76
H -1.13 2.88 -2.24
C -1.03 -0.24 1.83
C 0.85 -0.56 -1.44
C 1.90 -0.05 1.25

Rotational constants (GHz): 0.809, 0.385, 0.342

CC[C@]12C[C@H](CN)O[C@@H]1CCC[C@H]2C(=O)O, C12H21NO3:

37
C12H21NO3
C 0.46 -0.87 -2.72
C 0.85 -0.80 3.25
H -3.15 -2.18 -1.73
C 0.19 -1.10 1.92
N 1.67 0.41 3.16
H -0.36 -2.04 2.02
H -0.68 2.79 0.99
C -2.43 -0.59 -1.09
H 1.28 1.50 -0.97
C 1.40 -1.07 -1.52
H -1.25 0.27 -3.38
H -0.11 -1.79 -2.87
C -0.25 0.23 -0.06
H 1.05 -0.71 -3.62
C -1.27 0.37 -1.22
C -0.75 -0.00 1.37
C 0.69 1.46 -0.05
O 1.21 -1.28 0.93
H 2.04 0.65 4.07
C 0.53 -1.07 -0.29
H -0.67 0.90 1.97
H -1.79 -0.34 1.40
H 0.02 1.24 -2.68
H -0.21 -1.88 -0.40
H -1.75 1.35 -1.13
C -0.52 0.30 -2.56
C -0.01 2.79 0.13
H 1.39 1.31 0.77
H 1.92 -2.02 -1.61
O -2.35 -1.67 -1.91
H 0.07 -0.63 3.99
O -3.36 -0.44 -0.34
H 2.46 0.23 2.56
H -0.60 3.07 -0.75
H 1.42 -1.68 3.56
H 0.72 3.58 0.29
H 2.15 -0.29 -1.46

Rotational constants (GHz): 0.763, 0.416, 0.399